Computed electron affinities of radicals (gas phase, 298.15 K, ±0.5 kcal/mol)

| radical | anion | electron affinity (kcal/mol) |
| --- | --- | --- |
| O=C([N]CCO)NOC(F)(F)F | O=C([N-]CCO)NOC(F)(F)F | 82.8 |
| O=C([N]OC(F)(F)F)NCCO | O=C([N-]OC(F)(F)F)NCCO | 75.9 |
| [CH2]C(=O)Oc1ccc(CO)nc1 | [CH2-]C(=O)Oc1ccc(CO)nc1 | 57.7 |
| CC(=O)Oc1ccc(C[O])nc1 | CC(=O)Oc1ccc(C[O-])nc1 | 53.0 |
| CS[C](O)C(=O)CBr | CS[C-](O)C(=O)CBr | 47.8 |
| CSC(O)C(=O)[CH]Br | CSC(O)C(=O)[CH-]Br | 62.8 |
| [CH2]S(=O)(=O)C=COCc1ccc(OC)cc1 | [CH2-]S(=O)(=O)C=COCc1ccc(OC)cc1 | 50.8 |